## Electron affinities of radicals (calculated, gas phase, 298.15 K, machine-learned potential, ±2 kJ/mol)

radical: anion; electron affinity (kJ/mol)
OB(O)C1C=C[N]C=C1: OB(O)C1C=C[N-]C=C1; 136.5